Calculated positions (bohr), a relaxed molecule. Atoms in the order of the SMILES, hydrogens last

O=C(CBr)/N=C/[SiH3]

atom  x (bohr)  y (bohr)  z (bohr)
O1    2.419     -3.790    1.234
C2    1.927     -1.580    1.508
C3    2.381     -0.201    3.958
Br4   -0.861    0.713     5.418
N5    1.050     -0.029    -0.464
C6    -1.119    -0.493    -1.423
Si7   -2.318    1.469     -4.135
H8    3.403     1.548     3.666
H9    3.320     -1.436    5.290
H10   -2.267    -2.031    -0.639
H11   -0.268    3.123     -5.013
H12   -4.496    2.960     -3.242
H13   -3.171    -0.250    -6.156

Bonds of each atom but hydrogen, with their lengths:
O1: C2 2.281
C2: O1 2.281, C3 2.848, N5 2.658
C3: C2 2.848, Br4 3.671, H8 2.047, H9 2.045
Br4: C3 3.671
N5: C2 2.658, C6 2.417
C6: N5 2.417, Si7 3.556, H10 2.073
Si7: C6 3.556, H11 2.777, H12 2.786, H13 2.787

Double bonds: O1=C2, N5=C6

N5=C6 E: C2 and Si7 on opposite sides